Vibrations (computed, isolated molecules, harmonic):

**C[C@@H]1CC[C@@H](B(O)O)O[C@]1(N)S(C)(=O)=O, C7H16BNO5S**

Frequencies (harmonic, cm-1): 43, 56, 69, 104, 127, 166, 190, 191, 225, 238, 250, 259, 272, 289, 304, 322, 336, 357, 405, 420, 466, 490, 512, 526, 557, 566, 599, 627, 656, 661, 747, 823, 836, 888, 908, 916, 945, 961, 968, 986, 1022, 1027, 1050, 1062, 1097, 1114, 1133, 1160, 1172, 1208, 1250, 1266, 1280, 1317, 1335, 1343, 1348, 1358, 1387, 1395, 1404, 1426, 1429, 1454, 1461, 1464, 1484, 1498, 1502, 1514, 1650, 3021, 3030, 3034, 3046, 3050, 3067, 3095, 3109, 3120, 3132, 3168, 3189, 3506, 3596, 3821, 3856
Zero-point energy: 6.925 eV
Entropy at 298.15 K (vibrations below 60 cm^-1 counted as 60): 526.1 J/(mol K)
Rotational constants (GHz): 0.850, 0.419, 0.369

**C[C@@H]1CC[C@H](B(O)O)O[C@]1(N)S(C)(=O)=O, C7H16BNO5S**

Frequencies (harmonic, cm-1): 42, 55, 86, 89, 137, 159, 172, 212, 223, 250, 268, 275, 308, 314, 324, 324, 365, 383, 418, 443, 461, 505, 506, 516, 527, 550, 620, 630, 653, 744, 779, 811, 824, 875, 893, 916, 963, 973, 992, 1008, 1013, 1023, 1037, 1058, 1081, 1086, 1114, 1138, 1172, 1198, 1229, 1242, 1275, 1317, 1343, 1346, 1354, 1366, 1376, 1386, 1397, 1416, 1422, 1453, 1464, 1466, 1481, 1495, 1511, 1534, 1660, 3006, 3031, 3045, 3049, 3062, 3074, 3075, 3100, 3117, 3139, 3176, 3207, 3495, 3594, 3839, 3903
Zero-point energy: 6.941 eV
Entropy at 298.15 K (vibrations below 60 cm^-1 counted as 60): 521.0 J/(mol K)
Rotational constants (GHz): 0.850, 0.413, 0.344

**C[C@@H]1CC[C@@H](C#Cc2nnno2)CS[C@@H](S(C)(=O)=O)[C@H]1S(C)(=O)=O, C13H19N3O5S3**

Frequencies (harmonic, cm-1): 17, 22, 27, 46, 52, 72, 78, 104, 120, 130, 134, 154, 188, 192, 204, 215, 223, 229, 242, 251, 259, 277, 285, 313, 320, 325, 351, 363, 375, 394, 419, 457, 470, 476, 493, 500, 532, 557, 566, 625, 658, 682, 682, 712, 714, 746, 749, 751, 770, 834, 860, 865, 888, 896, 951, 965, 970, 975, 981, 986, 992, 1007, 1030, 1039, 1056, 1077, 1107, 1122, 1131, 1148, 1157, 1172, 1212, 1220, 1235, 1253, 1257, 1281, 1306, 1328, 1337, 1342, 1348, 1356, 1359, 1364, 1368, 1373, 1380, 1394, 1412, 1424, 1427, 1448, 1455, 1464, 1468, 1469, 1493, 1500, 1505, 1514, 1562, 2316, 3032, 3034, 3037, 3039, 3052, 3060, 3063, 3063, 3069, 3089, 3097, 3108, 3118, 3124, 3126, 3164, 3172, 3191, 3205
Zero-point energy: 8.973 eV
Entropy at 298.15 K (vibrations below 60 cm^-1 counted as 60): 692.1 J/(mol K)
Rotational constants (GHz): 0.326, 0.123, 0.113

**C[C@@H]1CC[C@@](C#N)([C@@H](Br)Nc2nccc3cccc(N)c23)C1, C17H19BrN4**

Frequencies (harmonic, cm-1): 20, 31, 32, 52, 71, 102, 116, 135, 159, 172, 186, 212, 221, 244, 248, 251, 297, 318, 341, 351, 381, 419, 446, 469, 471, 476, 503, 519, 528, 561, 567, 586, 628, 631, 673, 694, 700, 725, 771, 775, 803, 809, 828, 835, 855, 875, 884, 893, 899, 948, 959, 977, 987, 998, 1021, 1040, 1045, 1077, 1094, 1107, 1115, 1136, 1148, 1154, 1180, 1195, 1198, 1239, 1245, 1251, 1266, 1279, 1290, 1306, 1314, 1332, 1341, 1356, 1364, 1376, 1400, 1400, 1413, 1418, 1466, 1486, 1490, 1493, 1504, 1506, 1509, 1540, 1568, 1633, 1638, 1658, 1677, 2275, 3027, 3029, 3041, 3054, 3070, 3102, 3104, 3109, 3112, 3126, 3153, 3173, 3186, 3188, 3204, 3207, 3502, 3544, 3608
Zero-point energy: 9.157 eV
Entropy at 298.15 K (vibrations below 60 cm^-1 counted as 60): 609.4 J/(mol K)
Rotational constants (GHz): 0.417, 0.151, 0.130

**C[C@@H]1CC[C@](C#N)([C@@H](Br)Nc2nccc3cccc(N)c23)C1, C17H19BrN4**

Frequencies (harmonic, cm-1): 21, 32, 34, 51, 71, 104, 117, 133, 158, 173, 184, 213, 213, 237, 249, 256, 291, 316, 339, 349, 374, 421, 446, 469, 471, 477, 503, 519, 541, 559, 565, 585, 629, 636, 670, 692, 697, 734, 768, 773, 801, 808, 818, 834, 864, 874, 881, 882, 900, 947, 960, 976, 987, 1007, 1024, 1040, 1045, 1075, 1101, 1104, 1119, 1132, 1149, 1154, 1181, 1195, 1198, 1240, 1244, 1252, 1272, 1279, 1289, 1306, 1313, 1334, 1336, 1354, 1366, 1376, 1400, 1402, 1413, 1419, 1466, 1487, 1489, 1490, 1505, 1506, 1510, 1540, 1568, 1632, 1638, 1657, 1676, 2274, 3015, 3031, 3047, 3057, 3067, 3103, 3106, 3113, 3115, 3121, 3152, 3172, 3184, 3188, 3204, 3205, 3499, 3546, 3606
Zero-point energy: 9.156 eV
Entropy at 298.15 K (vibrations below 60 cm^-1 counted as 60): 609.9 J/(mol K)
Rotational constants (GHz): 0.457, 0.145, 0.125

**C[C@@H]1CC[C@@](C#N)([C@@](S)(CCl)NN)N[C@@](C)(C(=O)O)[C@@]1(F)C=O, C13H20ClFN4O3S**

Frequencies (harmonic, cm-1): 49, 53, 58, 72, 92, 116, 120, 134, 142, 146, 152, 160, 183, 189, 196, 209, 227, 241, 248, 254, 275, 292, 301, 316, 329, 337, 345, 358, 366, 373, 377, 402, 429, 449, 464, 477, 502, 520, 550, 591, 594, 610, 642, 650, 684, 712, 733, 788, 813, 819, 841, 857, 870, 890, 906, 924, 946, 959, 977, 994, 1018, 1027, 1041, 1064, 1076, 1094, 1103, 1127, 1143, 1161, 1179, 1182, 1194, 1205, 1219, 1231, 1264, 1265, 1284, 1315, 1329, 1334, 1348, 1370, 1390, 1392, 1396, 1407, 1423, 1434, 1477, 1489, 1496, 1500, 1505, 1511, 1523, 1525, 1563, 1675, 1789, 1799, 2288, 2684, 2962, 3040, 3047, 3052, 3056, 3064, 3091, 3095, 3107, 3117, 3139, 3140, 3163, 3175, 3424, 3491, 3528, 3574, 3761
Zero-point energy: 9.247 eV
Entropy at 298.15 K (vibrations below 60 cm^-1 counted as 60): 674.5 J/(mol K)
Rotational constants (GHz): 0.431, 0.155, 0.144